## Geometry, computed (isolated molecules, Å, at the energy minimum)

25
C9H13NO2
H -0.7795 -2.9127 -0.8253
C -0.1558 0.1931 -1.3135
H 3.0021 0.2478 1.0588
C -1.4010 3.6284 -0.6619
H 3.3090 -1.1418 0.0121
C 0.7179 -0.9824 0.5184
H -1.4077 -1.0091 0.6970
C -0.7039 1.5226 -0.9358
H -0.5332 -1.7745 2.0120
H -1.6123 -3.5196 0.6060
C -0.7240 2.7309 -1.5510
C 3.0107 -0.8385 1.0132
C -0.5632 -1.6526 0.9310
H 0.1432 -3.6497 0.4825
H -0.9653 -0.5428 -1.3316
O -1.3225 1.6051 0.2773
C -0.7128 -3.0162 0.2572
H -2.2416 3.1223 1.3433
C -1.7356 2.8935 0.4242
H -0.3025 2.9539 -2.5150
O 1.7245 -1.3627 1.3334
H -1.6056 4.6731 -0.8111
H 0.2266 0.2779 -2.3294
H 3.6833 -1.2509 1.7577
N 0.9491 -0.1950 -0.4495

Structure: CC/C(=N\Cc1ccco1)OC

22
C7H12N2O
O -0.9254 -0.7395 -1.3698
H 1.0248 0.3297 2.0090
H -1.5663 1.1419 -2.0010
H 1.5459 -3.2770 -0.4567
N -1.4870 -3.9191 -0.0012
H -2.5745 -0.2604 -2.4063
C 0.0254 0.8940 0.2029
H 0.1576 2.6789 2.3179
C 0.6966 -2.6588 -0.7362
C 1.1072 2.4800 1.8198
C -0.0011 -0.4710 -0.4165
H 0.1257 1.6372 -0.5935
N 0.8309 -1.3674 -0.0723
C 1.1332 1.0791 1.2265
C -0.5286 -3.3653 -0.3343
H -2.5736 0.3678 -0.7500
H 2.0935 0.8832 0.7514
H 1.2419 3.2380 1.0472
H -0.9456 1.0842 0.6686
H 1.9005 2.6087 2.5538
C -1.9645 0.1971 -1.6356
H 0.6834 -2.5615 -1.8234

Structure: CCC/C(=N/CC#N)OC

26
C8H15NO2
C -0.3176 0.0208 1.4922
H -0.1911 2.1052 3.3142
H 1.2344 1.6828 -2.4743
N 0.0195 -0.1075 -0.8984
H 2.3260 0.3294 -2.3785
C 0.4620 -0.1097 -3.3267
H 0.0745 -1.8129 -2.1383
C 1.6031 0.8211 -3.0289
H 2.0677 1.1304 -3.9596
C -0.2522 -0.7676 -2.1603
H -2.5213 -3.0747 0.8505
H 0.1154 -0.7359 2.1531
H 1.2329 1.0916 3.5311
H 1.5332 0.9902 1.0307
H 0.1317 1.9992 0.8124
H -2.6717 -1.4818 1.6118
O 0.1145 -0.3686 -4.4588
H -1.2889 0.2744 1.9263
C -0.5308 -0.5866 0.1361
H -1.3184 -0.7900 -2.3939
C 0.7637 1.8212 2.8701
O -1.3302 -1.6843 0.0310
H -1.2525 -2.5032 1.9474
C 0.5724 1.2524 1.4719
C -1.9731 -2.2021 1.1890
H 1.3968 2.7063 2.8499

Structure: CCC/C(=N/CC(C)=O)OC

24
C7H12F3NO
H -2.8506 1.9755 -0.6733
F 1.4193 -2.5467 2.4152
H -1.1416 -1.2305 0.8962
C -0.2284 -0.1100 -1.6429
H -1.5891 1.3020 0.3530
H -0.7555 -1.0522 -1.4979
H 3.1119 2.2653 -0.1991
H -2.7452 0.2336 -0.4449
H 0.3557 -0.1911 -2.5597
C 0.7333 0.1142 -0.5114
F 0.0277 -1.1149 3.2209
H 3.1696 0.5834 0.4077
C -1.2342 1.0378 -1.7712
H 0.0085 -2.4032 0.2307
C 0.1827 -2.0625 2.2950
N 0.8226 -0.4813 0.6050
H -1.8232 0.8785 -2.6747
H -0.6855 1.9695 -1.9082
O 1.5749 1.1219 -0.8046
H 2.0349 1.7313 1.1264
F -0.6675 -3.0572 2.5947
C 2.5335 1.4415 0.2045
C -0.0975 -1.5494 0.9038
C -2.1564 1.1443 -0.5653

Structure: CCC/C(=N\CC(F)(F)F)OC

24
C7H13F2NO
H -0.7686 1.3489 -1.7210
C 1.5910 2.6042 -1.0443
H 1.2713 -1.3330 -0.6098
C -0.9749 -0.1692 -0.2753
N -0.7290 -1.3245 0.1889
C -0.1110 0.7414 -1.1001
C -3.0380 -0.2971 0.8455
H -3.3473 -1.2264 0.3726
H 0.0914 2.2086 0.4516
H 2.1915 3.2512 -0.4074
H 2.2689 2.0585 -1.7011
C 1.1828 -2.3035 1.2577
H 0.5245 -2.8677 1.9146
H 0.3984 -2.8743 -0.6099
F 1.5647 -1.1750 1.9146
O -2.1527 0.4268 -0.0061
C 0.7475 1.6481 -0.2159
F 2.3092 -3.0320 1.0352
H 0.5249 0.1600 -1.7665
H 1.3875 1.0322 0.4177
C 0.5490 -1.9431 -0.0618
H -3.8888 0.3577 0.9988
H -2.5532 -0.5301 1.7905
H 0.9611 3.2385 -1.6685

Structure: CCC/C(=N\CC(F)F)OC

34
C13H19NO
C 1.3339 1.2909 -1.5901
H -2.4606 1.5157 3.9393
H -1.8810 -1.6395 2.2170
H -1.8705 -2.7754 -0.0027
C 0.4265 0.3859 -4.0848
H 1.0091 -1.5643 -3.4033
H -0.2346 -3.5061 1.7402
H -1.7515 -0.0695 4.2920
N 0.4355 0.2175 1.0661
H -2.9947 0.0935 3.0282
C -0.7962 -1.5095 2.2329
C -0.8110 -2.5262 -0.0852
H 1.0328 2.1083 1.7541
H -0.4830 -1.7017 3.2627
C 0.3538 1.7361 -3.7627
C 1.7836 1.7775 -0.2406
C -0.1535 -2.5162 1.2875
H -0.0461 2.4428 -4.4766
H -0.2063 2.1410 0.5104
C -0.4625 -0.0795 1.9050
O -1.1381 0.9117 2.5573
C 0.9505 -0.5120 -3.1605
H 0.9063 -2.2846 1.1922
H 0.7475 3.2347 -2.2800
H 1.7978 -0.7628 -1.2030
H 2.0627 2.8305 -0.3094
H -0.7216 -1.5528 -0.5632
H 0.0840 0.0370 -5.0489
H -0.3476 -3.2653 -0.7379
C 1.4011 -0.0624 -1.9248
C -2.1414 0.5741 3.5049
C 0.8030 2.1809 -2.5235
C 0.7053 1.6268 0.8284
H 2.6668 1.2228 0.0790

Structure: CCC/C(=N/CCc1ccccc1)OC